Conformers (calculated, gas phase, atoms numbered as in the SMILES, hydrogens last, from a machine-learned potential, ±0.4 kJ/mol)

FC(F)(F)CCCc1ccccc1

conformer: shape | energy above the lowest (kJ/mol)
1: F1-C2-C5-C6 180°; C2-C5-C6-C7 -178°; C5-C6-C7-C8 -61°; C6-C7-C8-C9 -71° | 0.00
2: F1-C2-C5-C6 -60°; C2-C5-C6-C7 179°; C5-C6-C7-C8 179°; C6-C7-C8-C9 89° | 1.64
3: F1-C2-C5-C6 55°; C2-C5-C6-C7 73°; C5-C6-C7-C8 59°; C6-C7-C8-C9 -107° | 2.05
4: F1-C2-C5-C6 -69°; C2-C5-C6-C7 66°; C5-C6-C7-C8 173°; C6-C7-C8-C9 -93° | 5.12

FC(F)(F)CCOc1ccccc1

1: F1-C2-C5-C6 59°; C2-C5-C6-O7 -180°; C5-C6-O7-C8 -180°; C6-O7-C8-C9 0° | 0.00
2: F1-C2-C5-C6 -55°; C2-C5-C6-O7 -73°; C5-C6-O7-C8 178°; C6-O7-C8-C9 -176° | 3.52
3: F1-C2-C5-C6 -69°; C2-C5-C6-O7 69°; C5-C6-O7-C8 -178°; C6-O7-C8-C9 -4° | 3.65
4: F1-C2-C5-C6 179°; C2-C5-C6-O7 176°; C5-C6-O7-C8 -78°; C6-O7-C8-C9 -4° | 3.68

FC(F)(F)OCCBr

1: F1-C2-O5-C6 60°; C2-O5-C6-C7 -180°; O5-C6-C7-Br8 -180° | 0.00
2: F1-C2-O5-C6 -64°; C2-O5-C6-C7 -101°; O5-C6-C7-Br8 -176° | 0.70
3: F1-C2-O5-C6 178°; C2-O5-C6-C7 174°; O5-C6-C7-Br8 -68° | 2.05
4: F1-C2-O5-C6 -63°; C2-O5-C6-C7 -100°; O5-C6-C7-Br8 -65° | 4.93